# Isomers, calculated (gas phase, 298.15 K)

## C19H27NO2S (±1 kcal/mol)

| isomer | enthalpy above the lowest of these (kcal/mol) |
| --- | --- |
| COC(=O)c1cccc2c1C[C@@H]([C@@H](C)[C@@H]1NCC[C@H]1C(C)C)S2 | 0.0 |
| O=S(=O)(c1cnc2c(c1)CCCC2)[C@]12CCCC[C@@H]1CCCC2 | 1.8 |
| O=S(=O)(c1cccc2c1CCCC2)[C@@H]1CC[C@H]2CCNC[C@@H]2C1 | 3.4 |
| O=C(N[C@@H]1CCCc2sccc21)[C@H]1O[C@H]1CCC1CCCCC1 | 13.7 |
| C[C@@H](CCC(=O)[C@@H]1CCCCS1)c1cccc(C=O)c1N(C)C | 23.8 |
| c1cncc(CO[C@@]23CCCCC[C@]24SCCCC[C@@H]4OC3)c1 | 31.9 |

## C7H7N (±0.4 kcal/mol)

| isomer | enthalpy above the lowest of these (kcal/mol) |
| --- | --- |
| C=C/C=C/C(=C)C#N | 0.0 |
| C=CC(=C)/C=C/C#N | 3.1 |

## C8H17NO2Si (±0.5 kcal/mol)

| isomer | enthalpy above the lowest of these (kcal/mol) |
| --- | --- |
| CN(CC=O)C(=O)C[Si](C)(C)C | 0.0 |
| C/N=C(/CC(=O)OC)[Si](C)(C)C | 12.5 |
| C[Si](C)(C)[C@@H]1C[C@H](/C=N/O)CO1 | 49.0 |

## C13H14O (±0.2 kcal/mol)

| isomer | enthalpy above the lowest of these (kcal/mol) |
| --- | --- |
| C=CCC(=C)/C=C/Oc1ccccc1 | 0.0 |
| C=CCC(=C)/C=C\Oc1ccccc1 | 0.9 |

## C8H9NOS (±0.5 kcal/mol)

| isomer | enthalpy above the lowest of these (kcal/mol) |
| --- | --- |
| CSc1cccc(C(N)=O)c1 | 0.0 |
| C/C(=C\C(N)=O)c1cccs1 | 13.3 |
| O=CCSCc1ccncc1 | 25.6 |
| COCc1ccc(CC#N)s1 | 39.2 |

## C13H15ClN2O6 (±0.3 kcal/mol)

| isomer | enthalpy above the lowest of these (kcal/mol) |
| --- | --- |
| C#C[C@@]1(C(=O)NC)[C@@H](C(=O)O)[C@H](C)[C@@]1(C=O)/C=N/O[C@@H](O)Cl | 0.0 |
| C#C[C@@]1(C(=O)NC)[C@@H](C(=O)O)[C@@H](C)[C@@]1(C=O)/C=N/O[C@@H](O)Cl | 1.3 |
| C#C[C@@]1(C(=O)NC)[C@@H](C(=O)O)[C@@H](C)[C@]1(C=O)/C=N\O[C@@H](O)Cl | 1.9 |
| C#C[C@@]1(C(=O)NC)[C@@H](C(=O)O)[C@@H](C)[C@@]1(C=O)/C=N/O[C@H](O)Cl | 3.9 |

## C13H18S (±0.2 kcal/mol)

| isomer | enthalpy above the lowest of these (kcal/mol) |
| --- | --- |
| CS[C@@H]1CCC[C@H]1Cc1ccccc1 | 0.0 |
| CS[C@@H]1CCC[C@@H]1Cc1ccccc1 | 0.7 |

## C6H9ClF2O2 (±0.5 kcal/mol)

| isomer | enthalpy above the lowest of these (kcal/mol) |
| --- | --- |
| O=C(O)CCC[C@@H](Cl)C(F)F | 0.0 |
| CC(=O)O[C@@H](Cl)CCC(F)F | 5.3 |
| COC(=O)CC[C@@H](Cl)C(F)F | 9.2 |
| COC(=O)[C@@H](Cl)CCC(F)F | 11.6 |
| O=C(CC(F)F)C[C@@H](O)CCl | 16.5 |